Computed conformers (gas phase, atoms numbered as in the SMILES, hydrogens last, from a machine-learned potential, ±0.1 kcal/mol):

**CC(=O)[C@@]1(N)C[C@@H](/N=C/c2nn[nH]n2)[C@@H]1C**

{"conformer": "1", "shape": "C1-C2-C4-N5 -162°; C2-C4-N5-H20 -42°; C6-C7-N8-C9 -133°; N8-C9-C10-N11 -179°", "delta_e_kcal_per_mol": 0.00}
{"conformer": "2", "shape": "C1-C2-C4-N5 170°; C2-C4-N5-H20 57°; C6-C7-N8-C9 -135°; N8-C9-C10-N11 -180°", "delta_e_kcal_per_mol": 0.28}
{"conformer": "3", "shape": "C1-C2-C4-N5 -162°; C2-C4-N5-H20 73°; C6-C7-N8-C9 -131°; N8-C9-C10-N11 1°", "delta_e_kcal_per_mol": 0.35}
{"conformer": "4", "shape": "C1-C2-C4-N5 169°; C2-C4-N5-H20 -61°; C6-C7-N8-C9 -133°; N8-C9-C10-N11 -1°", "delta_e_kcal_per_mol": 0.62}
{"conformer": "5", "shape": "C1-C2-C4-N5 -64°; C2-C4-N5-H20 -57°; C6-C7-N8-C9 -135°; N8-C9-C10-N11 -180°", "delta_e_kcal_per_mol": 1.56}

**CC(=O)[C@@]1(N)C[C@H](/N=C/c2nn[nH]n2)[C@H]1C**

{"conformer": "1", "shape": "C1-C2-C4-N5 28°; C2-C4-N5-H20 67°; C6-C7-N8-C9 129°; N8-C9-C10-N11 179°", "delta_e_kcal_per_mol": 0.00}
{"conformer": "2", "shape": "C1-C2-C4-N5 29°; C2-C4-N5-H20 67°; C6-C7-N8-C9 130°; N8-C9-C10-N11 -1°", "delta_e_kcal_per_mol": 0.31}
{"conformer": "3", "shape": "C1-C2-C4-N5 39°; C2-C4-N5-H20 70°; C6-C7-N8-C9 131°; N8-C9-C10-N11 180°", "delta_e_kcal_per_mol": 0.61}
{"conformer": "4", "shape": "C1-C2-C4-N5 40°; C2-C4-N5-H20 70°; C6-C7-N8-C9 131°; N8-C9-C10-N11 -1°", "delta_e_kcal_per_mol": 0.85}

**CC(=O)[C@@]1(N)C[C@@H]1Cc1ccc(/C(O)=N\O)o1**

{"conformer": "1", "shape": "C1-C2-C4-N5 172°; C2-C4-N5-H21 59°; C6-C7-C8-C9 -151°; C7-C8-C9-C10 116°; C11-C12-C13-O14 -178°", "delta_e_kcal_per_mol": 0.00}
{"conformer": "2", "shape": "C1-C2-C4-N5 171°; C2-C4-N5-H21 55°; C6-C7-C8-C9 -149°; C7-C8-C9-C10 119°; C11-C12-C13-O14 -179°", "delta_e_kcal_per_mol": 0.00}
{"conformer": "3", "shape": "C1-C2-C4-N5 -168°; C2-C4-N5-H21 80°; C6-C7-C8-C9 81°; C7-C8-C9-C10 115°; C11-C12-C13-O14 -179°", "delta_e_kcal_per_mol": 0.93}
{"conformer": "4", "shape": "C1-C2-C4-N5 -171°; C2-C4-N5-H21 67°; C6-C7-C8-C9 -153°; C7-C8-C9-C10 111°; C11-C12-C13-O14 179°", "delta_e_kcal_per_mol": 1.83}
{"conformer": "5", "shape": "C1-C2-C4-N5 99°; C2-C4-N5-H21 57°; C6-C7-C8-C9 -154°; C7-C8-C9-C10 -125°; C11-C12-C13-O14 -2°", "delta_e_kcal_per_mol": 3.09}

**CC(=O)[C@@]1(N)C[C@H]1Cc1ccc(/C(O)=N\O)o1**

{"conformer": "1", "shape": "C1-C2-C4-N5 14°; C2-C4-N5-H21 58°; C6-C7-C8-C9 155°; C7-C8-C9-C10 144°; C11-C12-C13-O14 -173°", "delta_e_kcal_per_mol": 0.00}
{"conformer": "2", "shape": "C1-C2-C4-N5 19°; C2-C4-N5-H21 105°; C6-C7-C8-C9 142°; C7-C8-C9-C10 -118°; C11-C12-C13-O14 178°", "delta_e_kcal_per_mol": 1.86}
{"conformer": "3", "shape": "C1-C2-C4-N5 18°; C2-C4-N5-H21 -62°; C6-C7-C8-C9 -86°; C7-C8-C9-C10 114°; C11-C12-C13-O14 -179°", "delta_e_kcal_per_mol": 2.98}
{"conformer": "4", "shape": "C1-C2-C4-N5 16°; C2-C4-N5-H21 95°; C6-C7-C8-C9 -82°; C7-C8-C9-C10 116°; C11-C12-C13-O14 -179°", "delta_e_kcal_per_mol": 3.35}
{"conformer": "5", "shape": "C1-C2-C4-N5 18°; C2-C4-N5-H21 112°; C6-C7-C8-C9 143°; C7-C8-C9-C10 -120°; C11-C12-C13-O14 -5°", "delta_e_kcal_per_mol": 3.51}